**Tautomers, computed (isolated molecules, 298.15 K, ±0.5 kcal/mol)**

tautomer A: tautomer B; ΔH (A to B) (kcal/mol); ΔG (A to B) (kcal/mol)
CS(=O)(=O)C(=O)CC(O)=Cc1ccco1: CS(=O)(=O)C(O)=CC(=O)Cc1ccco1; -4.2; -3.8
CS(=O)(=O)C(=O)CC(=O)Cc1ccco1: CS(=O)(=O)C(O)=CC(=O)Cc1ccco1; 0.1; 0.8
CS(=O)(=O)C(=O)C=C(O)Cc1ccco1: CS(=O)(=O)C(O)=CC(=O)Cc1ccco1; 2.4; 2.7
CS(=O)(=O)C(O)=CC(O)=Cc1ccco1: CS(=O)(=O)C(O)=CC(=O)Cc1ccco1; -7.2; -7.2
CS(=O)(=O)C=C(O)CC(=O)CO: CS(=O)(=O)CC(=O)C=C(O)CO; -4.3; -4.4
CS(=O)(=O)CC(O)=CC(=O)CO: CS(=O)(=O)CC(=O)C=C(O)CO; 2.4; 2.0
CS(=O)(=O)CC(=O)CC(=O)CO: CS(=O)(=O)CC(=O)C=C(O)CO; 0.0; -0.4
CS(=O)(=O)CC(O)=CC(O)C=O: CS(=O)(=O)CC(=O)C=C(O)CO; -9.3; -9.7
CS(=O)C(=O)C=C(O)CCCl: CS(=O)C(O)=CC(=O)CCCl; 2.2; 2.7
CS(=O)C(O)=CC(O)=CCCl: CS(=O)C(O)=CC(=O)CCCl; -12.8; -11.8
CS(=O)C(=O)CC(=O)CCCl: CS(=O)C(O)=CC(=O)CCCl; 1.4; 2.6
CS(=O)C(=O)CC(O)=CCCl: CS(=O)C(O)=CC(=O)CCCl; -5.4; -4.8
CS(=O)C(O)=CC(O)=Cc1ccc(N)cc1: CS(=O)C(O)=CC(=O)Cc1ccc(N)cc1; -9.8; -9.6
CS(=O)C(=O)CC(=O)Cc1ccc(N)cc1: CS(=O)C(O)=CC(=O)Cc1ccc(N)cc1; 1.6; 2.3
CS(=O)C(=O)CC(O)=Cc1ccc(N)cc1: CS(=O)C(O)=CC(=O)Cc1ccc(N)cc1; -3.5; -3.6
CS(=O)C(=O)C=C(O)Cc1ccc(N)cc1: CS(=O)C(O)=CC(=O)Cc1ccc(N)cc1; 2.0; 2.2
CS(=O)C=C(O)C=C(O)c1ccc(C#N)cc1: CS(=O)CC(=O)C=C(O)c1ccc(C#N)cc1; -8.7; -9.0
CS(=O)CC(O)=CC(=O)c1ccc(C#N)cc1: CS(=O)CC(=O)C=C(O)c1ccc(C#N)cc1; -0.4; -0.4
CS(=O)C=C(O)CC(=O)c1ccc(C#N)cc1: CS(=O)CC(=O)C=C(O)c1ccc(C#N)cc1; -8.1; -8.0
CS(=O)CC(=O)CC(=O)c1ccc(C#N)cc1: CS(=O)CC(=O)C=C(O)c1ccc(C#N)cc1; -2.3; -2.0
CSC(O)=CC(O)=CC1CC1: CSC(O)=CC(=O)CC1CC1; -17.3; -17.0
CSC(=O)C=C(O)CC1CC1: CSC(O)=CC(=O)CC1CC1; 6.5; 6.6
CSC(=O)CC(=O)CC1CC1: CSC(O)=CC(=O)CC1CC1; 3.7; 4.4
CSC(=O)CC(O)=CC1CC1: CSC(O)=CC(=O)CC1CC1; -3.3; -2.8
C=C(O)C=C(O)SC: CSC(O)=CC(C)=O; -21.5; -21.7
CSC(=O)CC(C)=O: CSC(O)=CC(C)=O; 3.1; 3.8
C=C(O)CC(=O)SC: CSC(O)=CC(C)=O; -6.4; -6.7
CSC(=O)C=C(C)O: CSC(O)=CC(C)=O; 6.1; 5.7
CSCC(O)=CC(O)=C1CO1: CSCC(=O)C=C(O)C1CO1; -31.2; -30.1
CSCC(O)=CC(=O)C1CO1: CSCC(=O)C=C(O)C1CO1; -0.5; -0.6
CSC=C(O)C=C(O)C1CO1: CSCC(=O)C=C(O)C1CO1; -11.5; -11.3
CSC=C(O)CC(=O)C1CO1: CSCC(=O)C=C(O)C1CO1; -9.3; -8.7
C[Si](C)(C)C(O)=CC(O)=CN: C[Si](C)(C)C(O)=CC(=O)CN; -13.6; -13.6
C[Si](C)(C)C(=O)CC(O)=CN: C[Si](C)(C)C(O)=CC(=O)CN; -12.2; -12.2
C[Si](C)(C)C(=O)C=C(O)CN: C[Si](C)(C)C(O)=CC(=O)CN; -4.3; -4.6
C[Si](C)(C)C(=O)CC(=O)CN: C[Si](C)(C)C(O)=CC(=O)CN; -5.9; -5.3
C[Si](C)(C)C=C(O)C=C(O)CF: C[Si](C)(C)CC(=O)C=C(O)CF; -18.6; -17.8
C[Si](C)(C)CC(O)=CC(=O)CF: C[Si](C)(C)CC(=O)C=C(O)CF; -0.1; 0.0
C[Si](C)(C)C=C(O)CC(O)=CF: C[Si](C)(C)CC(=O)C=C(O)CF; -23.7; -23.2
C[Si](C)(C)CC(=O)CC(=O)CF: C[Si](C)(C)CC(=O)C=C(O)CF; -2.7; -2.2
C[Si](C)(C)C=C(O)CC(=O)[SiH3]: C[Si](C)(C)CC(=O)C=C(O)[SiH3]; -17.1; -16.2
C[Si](C)(C)CC(=O)CC(=O)[SiH3]: C[Si](C)(C)CC(=O)C=C(O)[SiH3]; -5.4; -5.3
C[Si](C)(C)C=C(O)C=C(O)[SiH3]: C[Si](C)(C)CC(=O)C=C(O)[SiH3]; -16.4; -16.4
C[Si](C)(C)CC(O)=CC(=O)[SiH3]: C[Si](C)(C)CC(=O)C=C(O)[SiH3]; -2.8; -2.6
C[Si](C)(C)CC(O)=CC=O: C[Si](C)(C)CC(=O)C=CO; -0.9; -0.9
C[Si](C)(C)C=C(O)C=CO: C[Si](C)(C)CC(=O)C=CO; -17.9; -17.3
C[Si](C)(C)CC(=O)CC=O: C[Si](C)(C)CC(=O)C=CO; -4.6; -3.7
C[Si](C)(C)C=C(O)CC=O: C[Si](C)(C)CC(=O)C=CO; -14.8; -13.8